## Electron affinities of radicals (computed, isolated molecules, 298.15 K, ±2 kJ/mol)

radical: anion; electron affinity (kJ/mol)
[NH]NC1CCCSC1: [NH-]NC1CCCSC1; 27.9
N[N]C1CCCSC1: N[N-]C1CCCSC1; 39.4
[CH2]S(=O)(=O)NCOC: [CH2-]S(=O)(=O)NCOC; 216.9
CC(=O)CC(O)CO[O]: CC(=O)CC(O)CO[O-]; 220.1
CC(=O)[CH]C(O)COO: CC(=O)[CH-]C(O)COO; 262.3
[CH2]C(=O)CC(O)COO: [CH2-]C(=O)CC(O)COO; 263.4
CC(=O)CC([O])COO: CC(=O)CC([O-])COO; 302.7
COC[N]S(C)(=O)=O: COC[N-]S(C)(=O)=O; 304.4